Conformers of CC(=O)O/N=C/Oc1ccccc1, computed (isolated molecules, atoms numbered as in the SMILES, hydrogens last, ±0.4 kJ/mol):

| conformer | shape | relative energy (kJ/mol) |
| --- | --- | --- |
| 1 | C1-C2-O4-N5 0°; C2-O4-N5-C6 180°; N5-C6-O7-C8 0°; C6-O7-C8-C9 -92° | 0.00 |
| 2 | C1-C2-O4-N5 1°; C2-O4-N5-C6 -177°; N5-C6-O7-C8 -1°; C6-O7-C8-C9 104° | 0.23 |
| 3 | C1-C2-O4-N5 179°; C2-O4-N5-C6 170°; N5-C6-O7-C8 2°; C6-O7-C8-C9 -119° | 1.70 |
| 4 | C1-C2-O4-N5 -180°; C2-O4-N5-C6 -180°; N5-C6-O7-C8 -1°; C6-O7-C8-C9 -86° | 1.90 |
| 5 | C1-C2-O4-N5 0°; C2-O4-N5-C6 180°; N5-C6-O7-C8 180°; C6-O7-C8-C9 -90° | 8.79 |